**Bond lengths and angles, computed (isolated molecules, atoms numbered as in the SMILES, hydrogens last)**

Cl[C@@H]1C=C(c2cccs2)C1

bond    length (Å)
Cl1-C2  1.789
C2-C3   1.499
C3=C4   1.349
C4-C5   1.440
C5:C6   1.374
C6:C7   1.418
C7:C8   1.366
C8:S9   1.711
C4-C10  1.517
C10-C2  1.555
S9:C5   1.723

angle       value (degrees)
Cl1-C2-C3   116.1
Cl1-C2-C10  115.3
C3-C2-C10   87.1
C2-C3-C4    93.5
C3-C4-C5    136.0
C3-C4-C10   94.3
C5-C4-C10   129.7
C4-C5-C6    126.8
C4-C5-S9    122.4
C6-C5-S9    110.9
C5-C6-C7    112.9
C6-C7-C8    112.3
C7-C8-S9    111.9
C8-S9-C5    92.0

ClCC1=C[C@@H]([C@H]2CO2)C1

bond    length (Å)
Cl1-C2  1.797
C2-C3   1.478
C3=C4   1.341
C4-C5   1.517
C5-C6   1.495
C6-C7   1.461
C7-O8   1.431
C5-C9   1.566
C9-C3   1.513
O8-C6   1.430

angle      value (degrees)
Cl1-C2-C3  110.3
C2-C3-C4   134.0
C2-C3-C9   131.4
C4-C3-C9   94.6
C3-C4-C5   93.9
C4-C5-C6   115.9
C4-C5-C9   85.9
C6-C5-C9   114.5
C5-C6-C7   121.6
C5-C6-O8   116.3
C7-C6-O8   59.4
C6-C7-O8   59.2
C7-O8-C6   61.4
C5-C9-C3   85.6